Conformers, computed (isolated molecules, atoms numbered as in the SMILES, hydrogens last, machine-learned potential, ±0.4 kJ/mol):

COO[C@H]1CCC[C@H](Cl)C1:

conformer: shape | energy above the lowest (kJ/mol)
1: C1-O2-O3-C4 125°; O2-O3-C4-C5 65°; O3 on C4 axial; Cl9 on C8 equatorial | 0.00
2: C1-O2-O3-C4 133°; O2-O3-C4-C5 168°; O3 on C4 axial; Cl9 on C8 equatorial | 0.37
3: C1-O2-O3-C4 -134°; O2-O3-C4-C5 71°; O3 on C4 axial; Cl9 on C8 equatorial | 0.89
4: C1-O2-O3-C4 -139°; O2-O3-C4-C5 -66°; O3 on C4 axial; Cl9 on C8 equatorial | 11.03

COO[C@H]1CCC[C@@H](Cl)C1:

1: C1-O2-O3-C4 131°; O2-O3-C4-C5 170°; O3 on C4 equatorial; Cl9 on C8 equatorial | 0.00
2: C1-O2-O3-C4 -131°; O2-O3-C4-C5 69°; O3 on C4 equatorial; Cl9 on C8 equatorial | 0.78
3: C1-O2-O3-C4 -133°; O2-O3-C4-C5 -62°; O3 on C4 equatorial; Cl9 on C8 equatorial | 3.05
4: C1-O2-O3-C4 121°; O2-O3-C4-C5 68° | 23.51
5: C1-O2-O3-C4 -142°; O2-O3-C4-C5 71° | 23.77

CC(C)(C)c1cccnc1CO:

1: C1-C2-C5-C6 -108°; N9-C10-C11-O12 21°; C10-C11-O12-H27 -20°; hydrogen bond O12-H···N9 1.94 Å | 0.00
2: C1-C2-C5-C6 -148°; N9-C10-C11-O12 -119°; C10-C11-O12-H27 164° | 22.10

C[Si](C)(C)[C@H](O)/C=C/S:

1: C1-Si2-C5-O6 58°; Si2-C5-O6-H20 -180°; Si2-C5-C7-C8 102°; C7-C8-S9-H23 1° | 0.00
2: C1-Si2-C5-O6 59°; Si2-C5-O6-H20 -178°; Si2-C5-C7-C8 101°; C7-C8-S9-H23 -175° | 0.71
3: C1-Si2-C5-O6 -176°; Si2-C5-O6-H20 57°; Si2-C5-C7-C8 109°; C7-C8-S9-H23 -146° | 5.64
4: C1-Si2-C5-O6 61°; Si2-C5-O6-H20 57°; Si2-C5-C7-C8 110°; C7-C8-S9-H23 1° | 6.39
5: C1-Si2-C5-O6 69°; Si2-C5-O6-H20 49°; Si2-C5-C7-C8 -106°; C7-C8-S9-H23 0° | 8.57

C[Si](C)(C)[C@H](O)/C=C\S:

1: C1-Si2-C5-O6 63°; Si2-C5-O6-H20 179°; Si2-C5-C7-C8 -100°; C7-C8-S9-H23 -156° | 0.00
2: C1-Si2-C5-O6 -58°; Si2-C5-O6-H20 179°; Si2-C5-C7-C8 92°; C7-C8-S9-H23 1° | 2.97
3: C1-Si2-C5-O6 -175°; Si2-C5-O6-H20 -179°; Si2-C5-C7-C8 -99°; C7-C8-S9-H23 13° | 3.95
4: C1-Si2-C5-O6 65°; Si2-C5-O6-H20 54°; Si2-C5-C7-C8 -96°; C7-C8-S9-H23 -153° | 6.17

COC(=O)c1cncc(C(=O)O)c1:

1: C1-O2-C3-O4 0°; O2-C3-C5-C6 -179°; C8-C9-C10-O11 180°; C9-C10-O12-H19 -180° | 0.00
2: C1-O2-C3-O4 0°; O2-C3-C5-C6 2°; C8-C9-C10-O11 0°; C9-C10-O12-H19 -180° | 0.22
3: C1-O2-C3-O4 0°; O2-C3-C5-C6 0°; C8-C9-C10-O11 -180°; C9-C10-O12-H19 -180° | 0.53
4: C1-O2-C3-O4 0°; O2-C3-C5-C6 180°; C8-C9-C10-O11 0°; C9-C10-O12-H19 -180° | 0.81